**Enthalpies of isomers, computed (isolated molecules, 298.15 K)**

**C10H10O2 (±0.2 kcal/mol)**

| isomer | relative enthalpy (kcal/mol) |
| --- | --- |
| CC(=O)[C@@H]1O[C@@H]1c1ccccc1 | 1.5 |
| CC(=O)[C@@H]1O[C@H]1c1ccccc1 | 0.0 |

**C6H8O5S (±0.5 kcal/mol)**

| isomer | relative enthalpy (kcal/mol) |
| --- | --- |
| C#CCOC(=O)[C@@H](O)S(C)(=O)=O | 77.3 |
| C#CCOC(=O)OCS(C)(=O)=O | 75.6 |
| C[S@@](=O)CC(=O)C(=O)CC(=O)O | 38.4 |
| C[S@@](=O)C(=O)CCC(=O)C(=O)O | 38.2 |
| CC(=O)OC(=O)CC(=O)[S@@](C)=O | 34.9 |
| CS(=O)(=O)[C@@H]1C[C@H](C=O)OC1=O | 34.1 |
| C[S@@](=O)C(=O)CC(=O)CC(=O)O | 33.9 |
| CS(=O)(=O)[C@@H]1C[C@@H](C=O)C(=O)O1 | 32.8 |
| COC(=O)CC(=S)OCC(=O)O | 21.6 |
| COC(=O)CC(=O)OC(=O)CS | 15.4 |
| CC(=O)OCC(=O)OC(=O)CS | 12.7 |
| O=C(O)CCC(=O)OC(=O)CS | 0.0 |

**C8H13NO3 (±0.5 kcal/mol)**

| isomer | relative enthalpy (kcal/mol) |
| --- | --- |
| C=C([C@@H]1CC[C@@H](C)CO1)[N+](=O)[O-] | 104.8 |
| CN(C)C[C@@]1(C(=O)O)C[C@H]1C=O | 46.7 |
| COC(=O)N1CO[C@@H]2CC[C@@H]2C1 | 45.3 |
| O=C(O)[C@@]12CNCC[C@@H]1CCO2 | 23.9 |
| O=C(O)[C@@H]1NC[C@@H]2CCC[C@@H]2O1 | 23.8 |
| C[C@@H]1C[C@@H](C=O)CN[C@@H]1C(=O)O | 21.5 |
| CC(=O)[C@@H]1C[C@H](C(N)=O)CCO1 | 19.7 |
| NC(=O)[C@@]12CCO[C@@H]1[C@@H](O)CC2 | 19.4 |
| N[C@@]12CCC[C@@H]1O[C@@H](C(=O)O)C2 | 18.1 |
| O=C(O)[C@@H]1C[C@@H](O)[C@H]2NCC[C@H]21 | 15.3 |
| COC(=O)[C@@H]1CCCN1C(C)=O | 15.0 |
| CC(=O)NC1(C(=O)O)CCCC1 | 0.0 |

**C5H6OS (±0.17 kcal/mol)**

| isomer | relative enthalpy (kcal/mol) |
| --- | --- |
| C#CC[C@@H]1O[C@H]1S | 0.2 |
| C#CC[C@@H]1O[C@@H]1S | 0.0 |

**C16H15N7 (±0.3 kcal/mol)**

| isomer | relative enthalpy (kcal/mol) |
| --- | --- |
| C=C(/C=C\c1ccncn1)c1ccc2nc(N(C)C)nnc2n1 | 2.5 |
| C=C(/C=C/c1ccncn1)c1ccc2nc(N(C)C)nnc2n1 | 0.0 |

**C13H16FNO (±0.3 kcal/mol)**

| isomer | relative enthalpy (kcal/mol) |
| --- | --- |
| CN(C)[C@@H]1CC[C@@H](c2ccc(F)cc2)C1=O | 0.7 |
| CN(C)[C@@H]1CC[C@H](c2ccc(F)cc2)C1=O | 0.0 |